Calculated positions (pm), relaxed molecules. Atoms in the order of the SMILES, hydrogens last

## CC(=O)C[C@H](N)c1ccccc1

Positions:
C1 42.2 17.4 390.1
C2 67.7 84.0 257.4
O3 119.8 193.4 250.1
C4 24.7 7.0 134.7
C5 36.2 86.2 4.9
N6 -54.5 200.8 12.1
C7 0.3 -2.0 -112.3
C8 -133.2 -29.0 -142.9
C9 -165.4 -113.8 -248.1
C10 -64.9 -173.0 -324.0
C11 68.2 -146.4 -294.1
C12 100.3 -61.2 -188.9
H13 -65.3 12.5 407.4
H14 79.3 -85.0 389.3
H15 89.4 73.9 469.7
H16 86.0 -83.5 129.5
H17 -78.5 -26.3 148.2
H18 140.9 116.6 -6.5
H19 -18.3 266.0 80.6
H20 -55.7 248.7 -76.9
H21 -211.0 17.8 -84.2
H22 -269.2 -133.8 -271.0
H23 -90.2 -238.9 -405.8
H24 147.0 -191.4 -353.1
H25 204.1 -40.0 -166.5

Double bond: C2=O3
Aromatic bonds: C7:C8, C7:C12, C8:C9, C9:C10, C10:C11, C11:C12

## CS(=O)(=O)[C@H]1COC(=O)[C@H]1C(F)F

Positions:
C1 150.8 124.3 -169.8
S2 -13.9 70.4 -137.4
O3 -101.8 174.4 -182.3
O4 -29.3 -63.6 -186.3
C5 -27.1 64.5 43.3
C6 -173.3 87.7 83.1
O7 -234.7 -41.6 81.5
C8 -141.1 -138.8 93.0
O9 -166.5 -255.1 93.8
C10 -4.1 -73.1 105.6
C11 107.8 -162.8 57.7
F12 131.7 -256.2 152.0
F13 221.9 -88.0 46.5
H14 157.7 127.6 -278.3
H15 164.2 223.8 -128.4
H16 221.8 53.4 -128.7
H17 38.4 142.2 82.2
H18 -226.6 151.8 13.7
H19 -178.4 128.6 184.1
H20 13.4 -57.6 212.6
H21 88.9 -211.7 -37.3

Double bonds: S2=O3, S2=O4, C8=O9

## N#CCCN=[N+]=[N-]

Positions:
N1 -256.5 15.0 201.3
C2 -148.1 22.7 162.1
C3 -12.2 31.1 109.2
C4 -8.0 -12.6 -36.5
N5 132.1 -0.1 -79.8
N6 150.9 -32.8 -197.4
N7 180.2 -59.9 -303.4
H8 53.4 -32.4 168.7
H9 23.6 133.5 118.2
H10 -72.9 51.1 -96.7
H11 -42.3 -115.7 -45.9

Double bonds: N5=N6, N6=N7
Triple bond: N1#C2

## O=C(O)C[C@H]1C(=O)NC(=O)[C@@H]1B(O)O

Positions:
O1 -184.4 118.7 -183.7
C2 -173.6 150.5 -68.1
O3 -154.4 277.4 -28.1
C4 -174.7 54.4 47.5
C5 -31.4 10.7 78.8
C6 -31.5 -88.4 194.4
O7 -85.2 -76.2 301.2
N8 43.2 -198.4 154.9
C9 90.0 -191.5 25.4
O10 159.6 -275.1 -27.7
C11 40.8 -62.4 -35.1
B12 157.5 14.1 -111.3
O13 257.1 -53.0 -173.4
O14 153.1 149.9 -113.0
H15 -146.4 330.5 -108.3
H16 -234.5 -31.8 18.7
H17 -217.9 101.0 135.7
H18 25.4 98.0 111.5
H19 61.3 -276.9 215.5
H20 -30.5 -90.7 -113.5
H21 250.5 -148.1 -157.6
H22 225.8 187.1 -163.4

Double bonds: O1=C2, C6=O7, C9=O10

## C=CCCC[C@H](Cl)C(N)=O

Positions:
C1 -117.7 247.8 -229.3
C2 -158.5 179.4 -122.5
C3 -86.0 174.4 8.5
C4 -48.3 32.0 49.6
C5 51.6 -30.5 -46.6
C6 95.0 -171.1 -7.7
Cl7 -43.3 -285.6 -18.6
C8 163.6 -170.6 128.6
N9 110.9 -245.4 227.4
O10 262.3 -100.8 142.2
H11 -174.4 247.9 -321.2
H12 -26.6 306.0 -227.0
H13 -250.3 121.8 -128.6
H14 -149.8 217.1 86.1
H15 3.8 236.4 3.0
H16 -5.4 34.3 150.0
H17 -138.4 -29.5 54.7
H18 142.6 29.8 -49.2
H19 10.7 -33.5 -147.6
H20 168.3 -208.7 -78.7
H21 158.0 -246.4 315.8
H22 31.7 -304.6 211.0

Double bonds: C1=C2, C8=O10

## C#CC[C@H]1C=CCC[C@@H]1NC(C)=O

Positions:
C1 -177.0 -327.8 210.0
C2 -118.0 -225.9 184.5
C3 -47.7 -102.6 149.3
C4 -76.3 -58.4 5.0
C5 -221.7 -24.2 -12.6
C6 -265.5 82.1 -80.4
C7 -174.4 177.7 -151.6
C8 -33.6 120.9 -165.2
C9 12.8 59.7 -33.7
N10 152.1 20.6 -42.2
C11 244.2 52.2 52.9
C12 384.6 4.0 25.7
O13 215.6 113.2 154.4
H14 -228.6 -417.5 233.9
H15 -76.9 -22.8 217.9
H16 59.5 -117.3 162.5
H17 -51.6 -142.8 -60.6
H18 -292.8 -90.4 35.3
H19 -372.0 101.4 -85.1
H20 -215.0 200.8 -250.2
H21 -171.2 272.4 -97.1
H22 -32.9 43.4 -242.5
H23 36.4 198.6 -195.8
H24 7.8 134.9 45.4
H25 182.9 -29.1 -123.9
H26 406.3 -78.8 93.0
H27 453.8 84.5 48.4
H28 399.4 -29.2 -76.9

Double bonds: C5=C6, C11=O13
Triple bond: C1#C2